Conformers (calculated, gas phase, atoms numbered as in the SMILES, hydrogens last, machine-learned potential, ±0.4 kJ/mol)

**CC[C@]1([C@H](O)[C@H]2CCCC[C@@H]3NCCC[C@@H]23)CCC[C@H]1C(N)=O**

conformer	shape	relative energy (kJ/mol)
1	C1-C2-C3-C4 -74°; C2-C3-C4-O5 70°; C3-C4-O5-H30 180°; C3-C4-C6-C7 88°; C19-C20-C21-N22 -148°; C10 on C11 equatorial; C6 on C16 equatorial; hydrogen bond N22-H···O5 2.23 Å	0.0
2	C1-C2-C3-C4 -63°; C2-C3-C4-O5 74°; C3-C4-O5-H30 -69°; C3-C4-C6-C7 94°; C19-C20-C21-N22 -151°; C10 on C11 equatorial; C6 on C16 equatorial; hydrogen bond N22-H···O5 2.09 Å	3.7
3	C1-C2-C3-C4 60°; C2-C3-C4-O5 173°; C3-C4-O5-H30 -78°; C3-C4-C6-C7 67°; C19-C20-C21-N22 28°; C10 on C11 equatorial; C6 on C16 equatorial; hydrogen bond O5-H···O23 2.05 Å	22.3
4	C1-C2-C3-C4 50°; C2-C3-C4-O5 176°; C3-C4-O5-H30 -61°; C3-C4-C6-C7 96°; C19-C20-C21-N22 -133°; hydrogen bond O5-H···O23 1.89 Å	24.7
5	C1-C2-C3-C4 165°; C2-C3-C4-O5 172°; C3-C4-O5-H30 27°; C3-C4-C6-C7 58°; C19-C20-C21-N22 -116°; C10 on C11 equatorial; C6 on C16 equatorial; hydrogen bond O5-H···O23 1.97 Å	25.8

**CC[C@]1([C@H](O)[C@@H]2CCCC[C@H]3NCCC[C@@H]23)CCC[C@H]1C(N)=O**

conformer	shape	relative energy (kJ/mol)
1	C1-C2-C3-C4 -92°; C2-C3-C4-O5 176°; C3-C4-O5-H30 31°; C3-C4-C6-C7 -160°; C19-C20-C21-N22 -122°; C10 on C11 axial; C6 on C16 equatorial; hydrogen bond O5-H···O23 2.14 Å	0.0
2	C1-C2-C3-C4 -74°; C2-C3-C4-O5 74°; C3-C4-O5-H30 -72°; C3-C4-C6-C7 -132°; C19-C20-C21-N22 -152°; C10 on C11 axial; C6 on C16 equatorial; hydrogen bond N22-H···O5 2.09 Å	0.9
3	C1-C2-C3-C4 -72°; C2-C3-C4-O5 71°; C3-C4-O5-H30 89°; C3-C4-C6-C7 72°; C19-C20-C21-N22 -135°; C10 on C11 axial; C6 on C16 equatorial	9.6
4	C1-C2-C3-C4 99°; C2-C3-C4-O5 65°; C3-C4-O5-H30 -167°; C3-C4-C6-C7 70°; C19-C20-C21-N22 -143°; C10 on C11 equatorial; C6 on C16 axial; hydrogen bond N22-H···O5 2.20 Å	14.7
5	C1-C2-C3-C4 -174°; C2-C3-C4-O5 77°; C3-C4-O5-H30 -76°; C3-C4-C6-C7 -53°; C19-C20-C21-N22 -108°; C10 on C11 axial; C6 on C16 equatorial	16.3

**COC(=O)C1C=CCC=C1**

conformer	shape	relative energy (kJ/mol)
1	C1-O2-C3-O4 -1°; O2-C3-C5-C6 173°	0.0
2	C1-O2-C3-O4 1°; O2-C3-C5-C6 13°	2.2